Calculated bond dissociation enthalpies (isolated molecules, 298.15 K, some bonds left out, ±2 kJ/mol):

**NC(=O)c1c[nH]c(S)n1**

{"bond": "S-H", "radicals_formed": "NC(=O)c1c[nH]c([S])n1 + [H] (hydrogen atom)", "bond_dissociation_enthalpy_kj_per_mol": 318.2}
{"bond": "N-H", "radicals_formed": "NC(=O)C1=C[N]C(S)=N1 + [H] (hydrogen atom)", "bond_dissociation_enthalpy_kj_per_mol": 369.8}
{"bond": "C-S", "radicals_formed": "NC(=O)c1c[nH][c]n1 + [SH] (sulfanyl radical)", "bond_dissociation_enthalpy_kj_per_mol": 383.4}
{"bond": "C-N", "radicals_formed": "[NH2] (amino radical) + O=[C]c1c[nH]c(S)n1", "bond_dissociation_enthalpy_kj_per_mol": 430.6}
{"bond": "C-C", "radicals_formed": "N[C]=O + Sc1n[c]c[nH]1", "bond_dissociation_enthalpy_kj_per_mol": 463.0}
{"bond": "N-H", "radicals_formed": "[NH]C(=O)c1c[nH]c(S)n1 + [H] (hydrogen atom)", "bond_dissociation_enthalpy_kj_per_mol": 483.3}

**CC(C)(C)c1ccc(Cl)nn1**

{"bond": "C-C", "radicals_formed": "[CH3] (methyl radical) + C[C](C)c1ccc(Cl)nn1", "bond_dissociation_enthalpy_kj_per_mol": 318.6}
{"bond": "C-Cl", "radicals_formed": "CC(C)(C)c1cc[c]nn1 + [Cl] (chlorine atom)", "bond_dissociation_enthalpy_kj_per_mol": 389.8}
{"bond": "C-C", "radicals_formed": "C[C](C)C (tert-butyl radical) + Clc1cc[c]nn1", "bond_dissociation_enthalpy_kj_per_mol": 412.8}
{"bond": "C-H", "radicals_formed": "[CH2]C(C)(C)c1ccc(Cl)nn1 + [H] (hydrogen atom)", "bond_dissociation_enthalpy_kj_per_mol": 427.7}
{"bond": "C-H", "radicals_formed": "CC(C)(C)c1[c]cc(Cl)nn1 + [H] (hydrogen atom)", "bond_dissociation_enthalpy_kj_per_mol": 461.8}
{"bond": "C-H", "radicals_formed": "CC(C)(C)c1c[c]c(Cl)nn1 + [H] (hydrogen atom)", "bond_dissociation_enthalpy_kj_per_mol": 469.7}

**OCc1cc2ccc(S)cc2o1**

{"bond": "C-O", "radicals_formed": "[OH] (hydroxyl radical) + [CH2]c1cc2ccc(S)cc2o1", "bond_dissociation_enthalpy_kj_per_mol": 320.0}
{"bond": "S-H", "radicals_formed": "OCc1cc2ccc([S])cc2o1 + [H] (hydrogen atom)", "bond_dissociation_enthalpy_kj_per_mol": 329.2}
{"bond": "C-H", "radicals_formed": "O[CH]c1cc2ccc(S)cc2o1 + [H] (hydrogen atom)", "bond_dissociation_enthalpy_kj_per_mol": 332.8}
{"bond": "C-S", "radicals_formed": "OCc1cc2cc[c]cc2o1 + [SH] (sulfanyl radical)", "bond_dissociation_enthalpy_kj_per_mol": 366.4}
{"bond": "O-H", "radicals_formed": "[O]Cc1cc2ccc(S)cc2o1 + [H] (hydrogen atom)", "bond_dissociation_enthalpy_kj_per_mol": 443.9}
{"bond": "C-C", "radicals_formed": "[CH2]O + Sc1ccc2c[c]oc2c1", "bond_dissociation_enthalpy_kj_per_mol": 452.5}
{"bond": "C-H", "radicals_formed": "OCc1cc2c[c]c(S)cc2o1 + [H] (hydrogen atom)", "bond_dissociation_enthalpy_kj_per_mol": 474.2}
{"bond": "C-H", "radicals_formed": "OCc1cc2[c]cc(S)cc2o1 + [H] (hydrogen atom)", "bond_dissociation_enthalpy_kj_per_mol": 474.6}
{"bond": "C-H", "radicals_formed": "OCc1cc2ccc(S)[c]c2o1 + [H] (hydrogen atom)", "bond_dissociation_enthalpy_kj_per_mol": 481.6}
{"bond": "C-H", "radicals_formed": "OCc1[c]c2ccc(S)cc2o1 + [H] (hydrogen atom)", "bond_dissociation_enthalpy_kj_per_mol": 503.4}

**Nc1ccc2cccc(C(F)(F)F)c2c1**

{"bond": "N-H", "radicals_formed": "[NH]c1ccc2cccc(C(F)(F)F)c2c1 + [H] (hydrogen atom)", "bond_dissociation_enthalpy_kj_per_mol": 380.5}
{"bond": "C-N", "radicals_formed": "[NH2] (amino radical) + FC(F)(F)c1cccc2cc[c]cc12", "bond_dissociation_enthalpy_kj_per_mol": 440.8}
{"bond": "C-C", "radicals_formed": "Nc1ccc2ccc[c]c2c1 + F[C](F)F", "bond_dissociation_enthalpy_kj_per_mol": 462.2}
{"bond": "C-H", "radicals_formed": "Nc1ccc2[c]ccc(C(F)(F)F)c2c1 + [H] (hydrogen atom)", "bond_dissociation_enthalpy_kj_per_mol": 473.1}
{"bond": "C-H", "radicals_formed": "Nc1c[c]c2cccc(C(F)(F)F)c2c1 + [H] (hydrogen atom)", "bond_dissociation_enthalpy_kj_per_mol": 473.8}
{"bond": "C-H", "radicals_formed": "Nc1[c]cc2cccc(C(F)(F)F)c2c1 + [H] (hydrogen atom)", "bond_dissociation_enthalpy_kj_per_mol": 474.3}
{"bond": "C-H", "radicals_formed": "Nc1ccc2cc[c]c(C(F)(F)F)c2c1 + [H] (hydrogen atom)", "bond_dissociation_enthalpy_kj_per_mol": 475.4}
{"bond": "C-H", "radicals_formed": "Nc1ccc2c[c]cc(C(F)(F)F)c2c1 + [H] (hydrogen atom)", "bond_dissociation_enthalpy_kj_per_mol": 475.8}
{"bond": "C-H", "radicals_formed": "Nc1[c]c2c(C(F)(F)F)cccc2cc1 + [H] (hydrogen atom)", "bond_dissociation_enthalpy_kj_per_mol": 476.3}
{"bond": "C-F", "radicals_formed": "Nc1ccc2cccc([C](F)F)c2c1 + [F] (fluorine atom)", "bond_dissociation_enthalpy_kj_per_mol": 496.7}

**SCC=Cc1cccs1**

{"bond": "C-S", "radicals_formed": "[SH] (sulfanyl radical) + [CH2]C=Cc1cccs1", "bond_dissociation_enthalpy_kj_per_mol": 228.6}
{"bond": "C-H", "radicals_formed": "S[CH]C=Cc1cccs1 + [H] (hydrogen atom)", "bond_dissociation_enthalpy_kj_per_mol": 323.7}
{"bond": "S-H", "radicals_formed": "[S]CC=Cc1cccs1 + [H] (hydrogen atom)", "bond_dissociation_enthalpy_kj_per_mol": 367.1}
{"bond": "C-C", "radicals_formed": "[CH2]S + [CH]=Cc1cccs1", "bond_dissociation_enthalpy_kj_per_mol": 401.7}
{"bond": "C-H", "radicals_formed": "SCC=[C]c1cccs1 + [H] (hydrogen atom)", "bond_dissociation_enthalpy_kj_per_mol": 430.4}
{"bond": "C-H", "radicals_formed": "SC[C]=Cc1cccs1 + [H] (hydrogen atom)", "bond_dissociation_enthalpy_kj_per_mol": 461.6}
{"bond": "C-H", "radicals_formed": "SCC=Cc1c[c]cs1 + [H] (hydrogen atom)", "bond_dissociation_enthalpy_kj_per_mol": 483.4}
{"bond": "C-H", "radicals_formed": "SCC=Cc1[c]ccs1 + [H] (hydrogen atom)", "bond_dissociation_enthalpy_kj_per_mol": 483.8}
{"bond": "C-H", "radicals_formed": "SCC=Cc1cc[c]s1 + [H] (hydrogen atom)", "bond_dissociation_enthalpy_kj_per_mol": 492.0}
{"bond": "C-C", "radicals_formed": "[CH]=CCS + [c]1cccs1", "bond_dissociation_enthalpy_kj_per_mol": 515.0}

**CC(=O)OCCc1cccc(C(C)(C)C)c1**

{"bond": "C-C", "radicals_formed": "C[C](C)c1cccc(CCOC(C)=O)c1 + [CH3] (methyl radical)", "bond_dissociation_enthalpy_kj_per_mol": 318.6}
{"bond": "C-C", "radicals_formed": "[CH2]OC(C)=O + [CH2]c1cccc(C(C)(C)C)c1", "bond_dissociation_enthalpy_kj_per_mol": 326.3}
{"bond": "C-H", "radicals_formed": "CC(=O)OC[CH]c1cccc(C(C)(C)C)c1 + [H] (hydrogen atom)", "bond_dissociation_enthalpy_kj_per_mol": 374.5}
{"bond": "C-O", "radicals_formed": "CC([O])=O + [CH2]Cc1cccc(C(C)(C)C)c1", "bond_dissociation_enthalpy_kj_per_mol": 377.0}
{"bond": "C-C", "radicals_formed": "[CH3] (methyl radical) + CC(C)(C)c1cccc(CCO[C]=O)c1", "bond_dissociation_enthalpy_kj_per_mol": 391.1}
{"bond": "C-C", "radicals_formed": "CC(=O)OCCc1c[c]ccc1 + C[C](C)C (tert-butyl radical)", "bond_dissociation_enthalpy_kj_per_mol": 412.1}
{"bond": "C-H", "radicals_formed": "[CH2]C(=O)OCCc1cccc(C(C)(C)C)c1 + [H] (hydrogen atom)", "bond_dissociation_enthalpy_kj_per_mol": 412.3}
{"bond": "C-H", "radicals_formed": "CC(=O)O[CH]Cc1cccc(C(C)(C)C)c1 + [H] (hydrogen atom)", "bond_dissociation_enthalpy_kj_per_mol": 413.5}
{"bond": "C-O", "radicals_formed": "C[C]=O (acetyl radical) + CC(C)(C)c1cccc(CC[O])c1", "bond_dissociation_enthalpy_kj_per_mol": 419.5}
{"bond": "C-H", "radicals_formed": "[CH2]C(C)(C)c1cccc(CCOC(C)=O)c1 + [H] (hydrogen atom)", "bond_dissociation_enthalpy_kj_per_mol": 428.7}
{"bond": "C-C", "radicals_formed": "[CH2]COC(C)=O + CC(C)(C)c1c[c]ccc1", "bond_dissociation_enthalpy_kj_per_mol": 435.7}
{"bond": "C-H", "radicals_formed": "CC(=O)OCCc1[c]c(C(C)(C)C)ccc1 + [H] (hydrogen atom)", "bond_dissociation_enthalpy_kj_per_mol": 466.2}
{"bond": "C-H", "radicals_formed": "CC(=O)OCCc1cc[c]c(C(C)(C)C)c1 + [H] (hydrogen atom)", "bond_dissociation_enthalpy_kj_per_mol": 466.7}
{"bond": "C-H", "radicals_formed": "CC(=O)OCCc1c[c]cc(C(C)(C)C)c1 + [H] (hydrogen atom)", "bond_dissociation_enthalpy_kj_per_mol": 469.6}
{"bond": "C-H", "radicals_formed": "CC(=O)OCCc1[c]ccc(C(C)(C)C)c1 + [H] (hydrogen atom)", "bond_dissociation_enthalpy_kj_per_mol": 471.5}

**COC(=O)c1cncc(C)c1**

{"bond": "C-O", "radicals_formed": "[CH3] (methyl radical) + Cc1cncc(C([O])=O)c1", "bond_dissociation_enthalpy_kj_per_mol": 370.1}
{"bond": "C-H", "radicals_formed": "[CH2]c1cncc(C(=O)OC)c1 + [H] (hydrogen atom)", "bond_dissociation_enthalpy_kj_per_mol": 377.8}
{"bond": "C-H", "radicals_formed": "[CH2]OC(=O)c1cncc(C)c1 + [H] (hydrogen atom)", "bond_dissociation_enthalpy_kj_per_mol": 415.7}
{"bond": "C-O", "radicals_formed": "C[O] (methoxy radical) + Cc1cncc([C]=O)c1", "bond_dissociation_enthalpy_kj_per_mol": 422.4}
{"bond": "C-C", "radicals_formed": "COC(=O)c1c[c]cnc1 + [CH3] (methyl radical)", "bond_dissociation_enthalpy_kj_per_mol": 436.9}
{"bond": "C-H", "radicals_formed": "COC(=O)c1cn[c]c(C)c1 + [H] (hydrogen atom)", "bond_dissociation_enthalpy_kj_per_mol": 447.7}
{"bond": "C-C", "radicals_formed": "CO[C]=O + Cc1c[c]cnc1", "bond_dissociation_enthalpy_kj_per_mol": 449.7}
{"bond": "C-H", "radicals_formed": "COC(=O)c1[c]ncc(C)c1 + [H] (hydrogen atom)", "bond_dissociation_enthalpy_kj_per_mol": 453.0}
{"bond": "C-H", "radicals_formed": "COC(=O)c1[c]c(C)cnc1 + [H] (hydrogen atom)", "bond_dissociation_enthalpy_kj_per_mol": 473.5}

**OCCC(Cl)Cc1ccc(Cl)cc1**

{"bond": "C-C", "radicals_formed": "OCC[CH]Cl + [CH2]c1ccc(Cl)cc1", "bond_dissociation_enthalpy_kj_per_mol": 320.9}
{"bond": "C-Cl", "radicals_formed": "OCC[CH]Cc1ccc(Cl)cc1 + [Cl] (chlorine atom)", "bond_dissociation_enthalpy_kj_per_mol": 359.9}
{"bond": "C-C", "radicals_formed": "[CH2]O + [CH2]C(Cl)Cc1ccc(Cl)cc1", "bond_dissociation_enthalpy_kj_per_mol": 365.5}
{"bond": "C-H", "radicals_formed": "OCCC(Cl)[CH]c1ccc(Cl)cc1 + [H] (hydrogen atom)", "bond_dissociation_enthalpy_kj_per_mol": 368.0}
{"bond": "C-C", "radicals_formed": "[CH2]CO + Cl[CH]Cc1ccc(Cl)cc1", "bond_dissociation_enthalpy_kj_per_mol": 375.7}
{"bond": "C-O", "radicals_formed": "[OH] (hydroxyl radical) + [CH2]CC(Cl)Cc1ccc(Cl)cc1", "bond_dissociation_enthalpy_kj_per_mol": 395.8}
{"bond": "C-H", "radicals_formed": "O[CH]CC(Cl)Cc1ccc(Cl)cc1 + [H] (hydrogen atom)", "bond_dissociation_enthalpy_kj_per_mol": 398.8}
{"bond": "C-Cl", "radicals_formed": "OCCC(Cl)Cc1cc[c]cc1 + [Cl] (chlorine atom)", "bond_dissociation_enthalpy_kj_per_mol": 406.2}
{"bond": "C-H", "radicals_formed": "OCC[C](Cl)Cc1ccc(Cl)cc1 + [H] (hydrogen atom)", "bond_dissociation_enthalpy_kj_per_mol": 406.3}
{"bond": "C-H", "radicals_formed": "OC[CH]C(Cl)Cc1ccc(Cl)cc1 + [H] (hydrogen atom)", "bond_dissociation_enthalpy_kj_per_mol": 415.2}
{"bond": "C-C", "radicals_formed": "[CH2]C(Cl)CCO + Clc1cc[c]cc1", "bond_dissociation_enthalpy_kj_per_mol": 432.4}
{"bond": "O-H", "radicals_formed": "[O]CCC(Cl)Cc1ccc(Cl)cc1 + [H] (hydrogen atom)", "bond_dissociation_enthalpy_kj_per_mol": 439.8}
{"bond": "C-H", "radicals_formed": "OCCC(Cl)Cc1[c]cc(Cl)cc1 + [H] (hydrogen atom)", "bond_dissociation_enthalpy_kj_per_mol": 471.5}
{"bond": "C-H", "radicals_formed": "OCCC(Cl)Cc1c[c]c(Cl)cc1 + [H] (hydrogen atom)", "bond_dissociation_enthalpy_kj_per_mol": 478.7}